**Tautomeric equilibria, calculated (isolated molecules, 298.15 K, ±1.5 to 3 kJ/mol)**

| tautomer A | tautomer B | ΔH (A to B) (kJ/mol) | ΔG (A to B) (kJ/mol) | B at equilibrium (%) |
| --- | --- | --- | --- | --- |
| C=Cc1nn[nH]c1CO | C=Cc1[nH]nnc1CO | -2.5 | -0.9 | 59 |
| CC=C1N=NN=C1CO | C=Cc1[nH]nnc1CO | -66.4 | -62.8 | >99 |
| C=Cc1n[nH]nc1CO | C=Cc1[nH]nnc1CO | 14.0 | 13.6 | <1 |
| CSC=C(O)Cc1ccc(N)cc1 | CSCC(=O)Cc1ccc(N)cc1 | -26.7 | -27.3 | >99 |
| CSCC(O)=Cc1ccc(N)cc1 | CSCC(=O)Cc1ccc(N)cc1 | -25.1 | -27.3 | >99 |
| COC(O)=C1CCCC(C2CC2)N1 | COC(=O)C1CCCC(C2CC2)N1 | -107.0 | -104.2 | >99 |
| C=C(O)Nc1cccc(N=C(O)COC(=C)O)c1 | CC(=O)Nc1cccc(NC(=O)COC(C)=O)c1 | -261.5 | -270.3 | >99 |
| C=C(O)OCC(=O)Nc1cccc(N=C(C)O)c1 | CC(=O)Nc1cccc(NC(=O)COC(C)=O)c1 | -150.4 | -155.8 | >99 |
| C=C(O)Nc1cccc(NC(=O)COC(C)=O)c1 | CC(=O)Nc1cccc(NC(=O)COC(C)=O)c1 | -102.5 | -105.3 | >99 |
| CC(=O)OCC(O)=Nc1cccc(N=C(C)O)c1 | CC(=O)Nc1cccc(NC(=O)COC(C)=O)c1 | -97.8 | -102.4 | >99 |
| CC(=O)c1cnc(S(C)(=O)=O)[nH]1 | CC(=O)c1c[nH]c(S(C)(=O)=O)n1 | 1.7 | 2.1 | 30 |
| C=C(O)c1cnc(S(C)(=O)=O)[nH]1 | CC(=O)c1c[nH]c(S(C)(=O)=O)n1 | -53.2 | -55.5 | >99 |
| CC(O)=C1C=NC(S(C)(=O)=O)=N1 | CC(=O)c1c[nH]c(S(C)(=O)=O)n1 | -68.6 | -70.6 | >99 |
| CC(=O)C1C=NC(S(C)(=O)=O)=N1 | CC(=O)c1c[nH]c(S(C)(=O)=O)n1 | -106.3 | -106.0 | >99 |
| CSc1ccc2[nH]c(C)nc2c1 | CSc1ccc2nc(C)[nH]c2c1 | -0.9 | -0.7 | 57 |
| C=C1Nc2ccc(SC)cc2N1 | CSc1ccc2nc(C)[nH]c2c1 | -85.8 | -85.0 | >99 |
| COC(O)=CNC(=O)C=[N+]([O-])O | COC(=O)CNC(=O)C[N+](=O)[O-] | -117.7 | -121.5 | >99 |
| COC(O)=CN=C(O)C=[N+]([O-])O | COC(=O)CNC(=O)C[N+](=O)[O-] | -153.0 | -154.6 | >99 |
| COC(=O)CN=C(O)C[N+](=O)[O-] | COC(=O)CNC(=O)C[N+](=O)[O-] | -54.1 | -56.5 | >99 |
| COC(=O)CNC(O)=C=[N+]([O-])O | COC(=O)CNC(=O)C[N+](=O)[O-] | -209.9 | -210.8 | >99 |
| OC=CC(Br)C(F)F | O=CCC(Br)C(F)F | -32.5 | -32.4 | >99 |
| C=CCOC=C(O)O | C=CCOCC(=O)O | -99.4 | -97.5 | >99 |
| C#CC(O)=C(O)OCc1ccccc1 | C#CC(O)C(=O)OCc1ccccc1 | -81.6 | -80.8 | >99 |
| C#CC(=O)C(O)OCc1ccccc1 | C#CC(O)C(=O)OCc1ccccc1 | -56.1 | -55.3 | >99 |
| C=C(O)c1c[nH]c(C2CC2)n1 | CC(=O)c1c[nH]c(C2CC2)n1 | -46.6 | -49.6 | >99 |
| CC(=O)c1cnc(C2CC2)[nH]1 | CC(=O)c1c[nH]c(C2CC2)n1 | 9.3 | 9.6 | 2 |
| C=C(O)c1cnc(C2CC2)[nH]1 | CC(=O)c1c[nH]c(C2CC2)n1 | -56.2 | -58.5 | >99 |
| C=C(O)C1C=NC(C2CC2)=N1 | CC(=O)c1c[nH]c(C2CC2)n1 | -126.1 | -129.8 | >99 |
| C#CC1CC(=C(O)O)CCC1C(=O)O | C#CC1CC(C(=O)O)CCC1C(=O)O | -105.3 | -104.7 | >99 |
| C#CC1CC(C(=O)O)CCC1=C(O)O | C#CC1CC(C(=O)O)CCC1C(=O)O | -99.1 | -100.1 | >99 |
| C#CC1CC(=C(O)O)CCC1=C(O)O | C#CC1CC(C(=O)O)CCC1C(=O)O | -205.9 | -204.1 | >99 |